**Heats of reaction (calculated, isolated molecules, 298.15 K, machine-learned potential, ±3 kJ/mol)**

| reaction | ΔH (kJ/mol) | Gibbs energy of reaction (kJ/mol) |
| --- | --- | --- |
| NN1CC(S)CC1=O + ClCl → NN1CC(S)(Cl)CC1=O + Cl | -116.4 | -113.7 |
| NN1CC(S)CC1=O + ClCl → NN1CC(S)C(Cl)C1=O + Cl | -112.1 | -110.7 |
| NN1CC([N+](=O)[O-])CC1=O + ClCl → NN1C(=O)CC([N+](=O)[O-])C1Cl + Cl | -129.2 | -127.4 |
| NN1CC([N+](=O)[O-])CC1=O + 3 [H][H] → NC1CC(=O)N(N)C1 + 2 O | -440.6 | -427.0 |
| NN1CC(c2ccccc2)CC1=O + O[N+](=O)[O-] → NN1CC(c2cccc([N+](=O)[O-])c2)CC1=O + O | -125.9 | -118.8 |
| NN1CC(c2ccccc2)CC1=O + ClCl → NN1CC(c2cccc(Cl)c2)CC1=O + Cl | -122.6 | -119.5 |
| NN1CCCC1=O + ClCl → NN1C(=O)CCC1Cl + Cl | -139.4 | -138.3 |
| NN1CCCC1=O + ClCl → NN1CCC(Cl)C1=O + Cl | -113.4 | -112.0 |
| O=C(O)C1CC(=O)N(Br)C1 + C → CC1CC(=O)N(Br)C1 + O=CO | 29.8 | 22.2 |
| O=C(O)C1CC(=O)N(Br)C1 + ClCl → O=C1CC(Cl)(C(=O)O)CN1Br + Cl | -106.6 | -103.7 |
| O=C(O)C1CC(=O)N(C2CC2)C1 + ClCl → O=C(O)C1CC(=O)N(C2CC2Cl)C1 + Cl | -113.7 | -111.0 |
| O=C(O)C1CC(=O)N(C2CC2)C1 + [H][H] → CCCN1CC(C(=O)O)CC1=O | -158.4 | -126.8 |
| O=C(O)C1CC(=O)N(CO)C1 + CO → COC(=O)C1CC(=O)N(CO)C1 + O | -22.4 | -17.4 |
| O=C(O)C1CC(=O)N(CO)C1 → O=C1CCCN1CO + O=C=O | -29.4 | -74.0 |
| O=C(O)C1CC(=O)N([N+](=O)[O-])C1 + CN → CNC(=O)C1CC(=O)N([N+](=O)[O-])C1 + O | -33.5 | -31.0 |
| O=C(O)C1CC(=O)N([N+](=O)[O-])C1 + ClCl → O=C(O)C1CC(=O)N([N+](=O)[O-])C1Cl + Cl | -118.3 | -114.8 |
| O=C(O)C1CC(=O)N(c2ccccc2)C1 + CO → COC(=O)C1CC(=O)N(c2ccccc2)C1 + O | -22.0 | -16.6 |
| O=C(O)C1CC(=O)N(c2ccccc2)C1 + CN → CNC(=O)C1CC(=O)N(c2ccccc2)C1 + O | -31.2 | -28.5 |
| O=C(O)N1CC(Br)CC1=O → O=C(O)N1C=CCC1=O + Br | 58.9 | 13.6 |
| O=C(O)N1CC(Br)CC1=O + N → NC1CC(=O)N(C(=O)O)C1 + Br | 7.4 | 9.9 |
| O=C(O)N1CC(C(F)(F)F)CC1=O + ClCl → O=C(O)N1CC(Cl)(C(F)(F)F)CC1=O + Cl | -104.8 | -100.5 |
| O=C(O)N1CC(C(F)(F)F)CC1=O + CN → CNC(=O)N1CC(C(F)(F)F)CC1=O + O | -38.3 | -36.9 |
| O=C(O)N1CC(C2CC2)CC1=O + [H][H] → CC(C)C1CC(=O)N(C(=O)O)C1 | -158.3 | -124.0 |
| O=C(O)N1CC(C2CC2)CC1=O + ClCl → O=C(O)N1C(=O)CC(C2CC2)C1Cl + Cl | -126.6 | -123.5 |